Conformers, calculated (isolated molecules, atoms numbered as in the SMILES, hydrogens last, machine-learned potential, ±0.4 kJ/mol)

CCC[C@@](N)(O)N(C)C

{"conformer": "1", "shape": "C1-C2-C3-C4 -180°; C2-C3-C4-N5 180°; C3-C4-N5-H17 48°; C3-C4-O6-H19 76°; C3-C4-N7-C8 176°", "delta_e_kj_per_mol": 0.00}
{"conformer": "2", "shape": "C1-C2-C3-C4 -172°; C2-C3-C4-N5 -48°; C3-C4-N5-H17 -69°; C3-C4-O6-H19 -162°; C3-C4-N7-C8 -48°", "delta_e_kj_per_mol": 1.32}
{"conformer": "3", "shape": "C1-C2-C3-C4 -67°; C2-C3-C4-N5 -48°; C3-C4-N5-H17 66°; C3-C4-O6-H19 169°; C3-C4-N7-C8 69°", "delta_e_kj_per_mol": 5.26}
{"conformer": "4", "shape": "C1-C2-C3-C4 178°; C2-C3-C4-N5 68°; C3-C4-N5-H17 173°; C3-C4-O6-H19 -68°; C3-C4-N7-C8 -54°", "delta_e_kj_per_mol": 5.87}
{"conformer": "5", "shape": "C1-C2-C3-C4 -82°; C2-C3-C4-N5 69°; C3-C4-N5-H17 -76°; C3-C4-O6-H19 -158°; C3-C4-N7-C8 -52°", "delta_e_kj_per_mol": 7.52}

C=C(/C=C\C1CCC1)c1ccc([N+](=O)[O-])cc1

{"conformer": "1", "shape": "C1-C2-C3-C4 -151°; C3-C4-C5-C6 136°; C1-C2-C9-C10 -134°; C11-C12-N13-O14 1°", "delta_e_kj_per_mol": 0.00}
{"conformer": "2", "shape": "C1-C2-C3-C4 46°; C3-C4-C5-C6 144°; C1-C2-C9-C10 -148°; C11-C12-N13-O14 -180°", "delta_e_kj_per_mol": 0.49}
{"conformer": "3", "shape": "C1-C2-C3-C4 150°; C3-C4-C5-C6 -152°; C1-C2-C9-C10 133°; C11-C12-N13-O14 1°", "delta_e_kj_per_mol": 8.74}
{"conformer": "4", "shape": "C1-C2-C3-C4 59°; C3-C4-C5-C6 173°; C1-C2-C9-C10 -148°; C11-C12-N13-O14 1°", "delta_e_kj_per_mol": 10.38}

CN[C@@]1([C@@H](O)c2ccc3c(c2Cl)OC[C@@H](C#N)C3)CCC[C@@H]1CO

{"conformer": "1", "shape": "C1-N2-C3-C4 -177°; N2-C3-C4-O5 -46°; C3-C4-O5-H30 -60°; C3-C4-C6-C7 -77°; C21-C22-C23-O24 173°; hydrogen bond O5-H···O24 1.83 Å", "delta_e_kj_per_mol": 0.00}
{"conformer": "2", "shape": "C1-N2-C3-C4 -95°; N2-C3-C4-O5 -53°; C3-C4-O5-H30 43°; C3-C4-C6-C7 89°; C21-C22-C23-O24 163°; hydrogen bond O5-H···N2 2.16 Å; hydrogen bond O24-H···O5 1.83 Å", "delta_e_kj_per_mol": 1.54}
{"conformer": "3", "shape": "C1-N2-C3-C4 -88°; N2-C3-C4-O5 -59°; C3-C4-O5-H30 -82°; C3-C4-C6-C7 -91°; C21-C22-C23-O24 166°; hydrogen bond O5-H···O24 1.87 Å", "delta_e_kj_per_mol": 2.29}
{"conformer": "4", "shape": "C1-N2-C3-C4 -64°; N2-C3-C4-O5 -180°; C3-C4-O5-H30 -163°; C3-C4-C6-C7 -14°; C21-C22-C23-O24 -53°; hydrogen bond O24-H···O5 1.89 Å", "delta_e_kj_per_mol": 8.28}
{"conformer": "5", "shape": "C1-N2-C3-C4 -166°; N2-C3-C4-O5 56°; C3-C4-O5-H30 80°; C3-C4-C6-C7 103°; C21-C22-C23-O24 -178°; hydrogen bond N2-H···O5 2.10 Å; hydrogen bond O24-H···N2 1.93 Å", "delta_e_kj_per_mol": 13.84}

CN[C@@]1([C@@H](O)c2ccc3c(c2Cl)OC[C@H](C#N)C3)CCC[C@H]1CO

{"conformer": "1", "shape": "C1-N2-C3-C4 -103°; N2-C3-C4-O5 -50°; C3-C4-O5-H30 37°; C3-C4-C6-C7 -87°; C21-C22-C23-O24 -168°; hydrogen bond N2-H···O24 1.97 Å; hydrogen bond O5-H···N2 2.02 Å", "delta_e_kj_per_mol": 0.00}
{"conformer": "2", "shape": "C1-N2-C3-C4 -171°; N2-C3-C4-O5 -53°; C3-C4-O5-H30 172°; C3-C4-C6-C7 -75°; C21-C22-C23-O24 -58°", "delta_e_kj_per_mol": 7.92}
{"conformer": "3", "shape": "C1-N2-C3-C4 -97°; N2-C3-C4-O5 -48°; C3-C4-O5-H30 -64°; C3-C4-C6-C7 93°; C21-C22-C23-O24 -165°; hydrogen bond N2-H···O5 2.29 Å; hydrogen bond O5-H···O24 1.78 Å", "delta_e_kj_per_mol": 8.60}
{"conformer": "4", "shape": "C1-N2-C3-C4 -96°; N2-C3-C4-O5 -54°; C3-C4-O5-H30 -62°; C3-C4-C6-C7 93°; C21-C22-C23-O24 -173°; hydrogen bond O24-H···N2 1.92 Å", "delta_e_kj_per_mol": 10.13}
{"conformer": "5", "shape": "C1-N2-C3-C4 -84°; N2-C3-C4-O5 56°; C3-C4-O5-H30 -177°; C3-C4-C6-C7 -83°; C21-C22-C23-O24 -68°", "delta_e_kj_per_mol": 10.95}

CN[C@@]1([C@H](O)c2ccc3c(c2Cl)OC[C@@H](C#N)C3)CCC[C@@H]1CO

{"conformer": "1", "shape": "C1-N2-C3-C4 -85°; N2-C3-C4-O5 167°; C3-C4-O5-H30 37°; C3-C4-C6-C7 86°; C21-C22-C23-O24 -59°; hydrogen bond O5-H···O24 1.82 Å", "delta_e_kj_per_mol": 0.00}
{"conformer": "2", "shape": "C1-N2-C3-C4 -88°; N2-C3-C4-O5 172°; C3-C4-O5-H30 84°; C3-C4-C6-C7 84°; C21-C22-C23-O24 173°; hydrogen bond O5-H···O24 1.83 Å", "delta_e_kj_per_mol": 0.58}
{"conformer": "3", "shape": "C1-N2-C3-C4 -71°; N2-C3-C4-O5 -51°; C3-C4-O5-H30 38°; C3-C4-C6-C7 91°; C21-C22-C23-O24 165°; hydrogen bond O5-H···N2 2.09 Å; hydrogen bond O24-H···N2 2.22 Å", "delta_e_kj_per_mol": 1.00}
{"conformer": "4", "shape": "C1-N2-C3-C4 -75°; N2-C3-C4-O5 -49°; C3-C4-O5-H30 33°; C3-C4-C6-C7 95°; C21-C22-C23-O24 67°; hydrogen bond O5-H···N2 1.99 Å", "delta_e_kj_per_mol": 4.32}
{"conformer": "5", "shape": "C1-N2-C3-C4 75°; N2-C3-C4-O5 171°; C3-C4-O5-H30 -168°; C3-C4-C6-C7 73°; C21-C22-C23-O24 168°; hydrogen bond O24-H···O5 1.88 Å", "delta_e_kj_per_mol": 8.17}

NN(c1nnc(Br)cc1Cl)C(F)(F)F

{"conformer": "1", "shape": "H15-N1-N2-C3 -84°; N1-N2-C3-N4 -31°; N1-N2-C11-F12 174°", "delta_e_kj_per_mol": 0.00}
{"conformer": "2", "shape": "H15-N1-N2-C3 93°; N1-N2-C3-N4 -112°; N1-N2-C11-F12 59°", "delta_e_kj_per_mol": 2.68}
{"conformer": "3", "shape": "H15-N1-N2-C3 160°; N1-N2-C3-N4 42°; N1-N2-C11-F12 63°", "delta_e_kj_per_mol": 4.85}
{"conformer": "4", "shape": "H15-N1-N2-C3 83°; N1-N2-C3-N4 105°; N1-N2-C11-F12 178°", "delta_e_kj_per_mol": 8.63}